A distorted molecule: computed positions (Å), displacements from the relaxed shape (Å), forces (eV/Å, ±0.009) and work on the way back, half of force times distance (eV); atoms in the order of the SMILES, hydrogens last

# C=C/C=C\C=C/c1ccco1

C1: at (-3.118, -1.304, -3.218); moved by (0.000, 0.000, 0.000); force (0.036, -0.011, -0.007); work (0.000)
C2: at (-2.001, -1.089, -2.508); moved by (0.000, 0.000, 0.000); force (-0.033, -0.011, -0.034); work (0.000)
C3: at (-2.004, -0.381, -1.244); moved by (0.000, 0.000, 0.000); force (0.030, 0.010, 0.031); work (0.000)
C4: at (-0.934, -0.115, -0.459); moved by (0.000, 0.000, 0.000); force (-0.042, -0.012, -0.027); work (0.000)
C5: at (0.426, -0.501, -0.757); moved by (0.000, 0.000, 0.000); force (0.035, -0.014, -0.021); work (0.000)
C6: at (1.527, -0.258, -0.009); moved by (0.000, 0.000, 0.000); force (-0.142, 0.004, -0.035); work (0.000)
C7: at (1.658, 0.431, 1.249); moved by (0.000, 0.000, 0.000); force (-0.697, -0.509, -1.079); work (0.000)
C8: at (2.777, 0.681, 1.992); moved by (0.000, 0.000, 0.000); force (0.512, -2.661, -4.564); work (0.000)
C9: at (2.230, 1.329, 2.985); moved by (-0.120, -0.073, -0.162); force (10.382, 4.587, 10.886); work (1.672)
C10: at (1.008, 1.538, 3.025); moved by (0.000, 0.000, 0.000); force (-6.906, 0.404, -1.116); work (0.000)
O11: at (0.566, 0.954, 1.880); moved by (0.000, 0.000, 0.000); force (-1.323, -0.688, -1.584); work (0.000)
H12: at (-4.077, -0.950, -2.866); moved by (0.000, 0.000, 0.000); force (-0.011, 0.005, 0.006); work (0.000)
H13: at (-3.096, -1.834, -4.159); moved by (0.000, 0.000, 0.000); force (0.005, 0.006, 0.011); work (0.000)
H14: at (-1.059, -1.458, -2.894); moved by (0.000, 0.000, 0.000); force (-0.002, 0.001, 0.001); work (0.000)
H15: at (-2.974, -0.035, -0.906); moved by (0.000, 0.000, 0.000); force (-0.004, 0.000, 0.000); work (0.000)
H16: at (-1.106, 0.425, 0.459); moved by (0.000, 0.000, 0.000); force (0.016, 0.007, 0.010); work (0.000)
H17: at (0.596, -1.044, -1.678); moved by (0.000, 0.000, 0.000); force (-0.009, 0.000, 0.004); work (0.000)
H18: at (2.475, -0.619, -0.384); moved by (0.000, 0.000, 0.000); force (0.014, -0.008, -0.011); work (0.000)
H19: at (3.778, 0.385, 1.736); moved by (0.000, 0.000, 0.000); force (-0.040, 0.163, 0.281); work (0.000)
H20: at (2.956, 1.768, 3.956); moved by (0.000, 0.000, 0.000); force (-2.141, -1.282, -2.846); work (0.000)
H21: at (0.253, 1.996, 3.637); moved by (0.000, 0.000, 0.000); force (0.322, 0.010, 0.093); work (0.000)

Sum of the work: 1.672 eV. Energy above the relaxed shape: 1.756 eV